Acidities (calculated, gas phase, 298.15 K, ±0.5 kcal/mol)

O=C(O)c1cccc(C(=O)NCCO)c1

ion formed: atom, deprotonation enthalpy (kcal/mol)
- O=C([O-])c1cccc(C(=O)NCCO)c1: O, 330.8
- O=C(O)c1cccc(C(=O)[N-]CCO)c1: N, 340.0
- O=C(O)c1cccc(C(=O)NCC[O-])c1: O, 355.6

O=CCCCCC(F)(F)F

- O=C[CH-]CCCC(F)(F)F: C, 354.6

C#CC=CNC(C)C=C

- C#CC=C[N-]C(C)C=C: N, 357.4
- [C-]#CC=CNC(C)C=C: C, 374.2

CN(C)c1cccc(NC(=O)CS)c1

- CN(C)c1cccc(NC(=O)C[S-])c1: S, 335.8
- CN(C)c1cccc([N-]C(=O)CS)c1: N, 343.8
- CN(C)c1cccc(NC(=O)[CH-]S)c1: C, 355.3